Calculated conformers of CN[C@@]1(S)C[C@@H](/C=N/c2ccccc2)C[C@H](NC(C)=O)C1 (gas phase, atoms numbered as in the SMILES, hydrogens last, from a machine-learned potential, ±0.004 eV)

conformer  shape                                                                                                                                                                     energy above the lowest (eV)
1          C1-N2-C3-S4 -60°; N2-C3-S4-H26 -63°; C5-C6-C7-N8 3°; C7-N8-C9-C10 -135°; C15-C16-N17-C18 80°; N2 on C3 equatorial; S4 on C3 axial; C7 on C6 equatorial; N17 on C16 axial  0.000
2          C1-N2-C3-S4 64°; N2-C3-S4-H26 -71°; C5-C6-C7-N8 121°; C7-N8-C9-C10 138°; C15-C16-N17-C18 86°; N2 on C3 equatorial; S4 on C3 axial; C7 on C6 equatorial; N17 on C16 axial  0.047
3          C1-N2-C3-S4 -60°; N2-C3-S4-H26 81°; C5-C6-C7-N8 120°; C7-N8-C9-C10 47°; C15-C16-N17-C18 89°; N2 on C3 equatorial; S4 on C3 axial; C7 on C6 equatorial; N17 on C16 axial   0.059
4          C1-N2-C3-S4 -62°; N2-C3-S4-H26 81°; C5-C6-C7-N8 2°; C7-N8-C9-C10 135°; C15-C16-N17-C18 85°; N2 on C3 equatorial; S4 on C3 axial; C7 on C6 equatorial; N17 on C16 axial    0.189
5          C1-N2-C3-S4 -69°; N2-C3-S4-H26 -47°; C5-C6-C7-N8 2°; C7-N8-C9-C10 135°; C15-C16-N17-C18 91°                                                                               0.288